**Enthalpies of homolysis of CN(CCl)C(=O)CC(F)(F)F, computed (gas phase, 298.15 K, machine-learned potential, ±0.02 eV)**

bond: radicals formed, enthalpy of homolysis (eV)
C-N: [CH3] (methyl radical) + O=C(CC(F)(F)F)[N]CCl, 4.046
C-N: C[N]C(=O)CC(F)(F)F + [CH2]Cl, 3.877
C-Cl: [CH2]N(C)C(=O)CC(F)(F)F + [Cl] (chlorine atom), 3.399
C-N: C[N]CCl + O=[C]CC(F)(F)F, 4.002
C-C: CN([C]=O)CCl + [CH2]C(F)(F)F, 3.723
C-C: [CH2]C(=O)N(C)CCl + F[C](F)F, 4.075
C-F: CN(CCl)C(=O)C[C](F)F + [F] (fluorine atom), 5.501
C-H: [CH2]N(CCl)C(=O)CC(F)(F)F + [H] (hydrogen atom), 4.149
C-H: CN([CH]Cl)C(=O)CC(F)(F)F + [H] (hydrogen atom), 4.206
C-H: CN(CCl)C(=O)[CH]C(F)(F)F + [H] (hydrogen atom), 4.359